Computed reaction energies (isolated molecules, 298.15 K, ±0.02 to 0.05 eV)

{"reaction": "O=C(O)c1cc(Cc2cnc[nH]2)c(Cl)cc1OC1CCCC1 ⇌ Clc1cc(OC2CCCC2)ccc1Cc1cnc[nH]1 + carbon dioxide, O=C=O", "type": "loss of carbon dioxide", "heat_of_reaction_ev": -0.288, "gibbs_energy_of_reaction_ev": -0.775}
{"reaction": "O=C(O)c1cc(Cc2cnc[nH]2)c(Cl)cc1OC1CCCC1 + methanol, CO ⇌ COC(=O)c1cc(Cc2cnc[nH]2)c(Cl)cc1OC1CCCC1 + water, O", "type": "esterification with methanol", "heat_of_reaction_ev": -0.138, "gibbs_energy_of_reaction_ev": -0.102}
{"reaction": "O=C(O)c1cc(Cc2cnc[nH]2)c(Cl)cc1OC1CCCC1 + chlorine, ClCl ⇌ O=C(O)c1cc(C(Cl)c2cnc[nH]2)c(Cl)cc1OC1CCCC1 + hydrogen chloride, Cl", "type": "chlorination of a saturated carbon", "heat_of_reaction_ev": -1.155, "gibbs_energy_of_reaction_ev": -1.132}
{"reaction": "O=C(O)c1cc(Cc2cnc[nH]2)c(Cl)cc1OC1CCCC1 + chlorine, ClCl ⇌ O=C(O)c1cc(Cc2cnc[nH]2)c(Cl)c(Cl)c1OC1CCCC1 + hydrogen chloride, Cl", "type": "chlorination of the aromatic ring", "heat_of_reaction_ev": -0.982, "gibbs_energy_of_reaction_ev": -0.952}
{"reaction": "O=C(O)c1cc(Cc2cnc[nH]2)c(Cl)cc1OC1CCCC1 + methane, C ⇌ Cc1cc(Cc2cnc[nH]2)c(Cl)cc1OC1CCCC1 + formic acid, O=CO", "type": "exchange of groups with methane", "heat_of_reaction_ev": 0.288, "gibbs_energy_of_reaction_ev": 0.158}
{"reaction": "O=C(O)c1cc(Cc2cnc[nH]2)c(Cl)cc1OC1CCCC1 + methylamine, CN ⇌ CNC(=O)c1cc(Cc2cnc[nH]2)c(Cl)cc1OC1CCCC1 + water, O", "type": "condensation of the acid with methylamine", "heat_of_reaction_ev": -0.407, "gibbs_energy_of_reaction_ev": -0.376}
{"reaction": "O=C(O)c1cc(Cc2cnc[nH]2)c(Cl)cc1OC1CCCC1 + nitric acid, O[N+](=O)[O-] ⇌ O=C(O)c1cc(Cc2cnc[nH]2)c(Cl)c([N+](=O)[O-])c1OC1CCCC1 + water, O", "type": "nitration of the aromatic ring with nitric acid", "heat_of_reaction_ev": -0.792, "gibbs_energy_of_reaction_ev": -0.732}
{"reaction": "O=C(O)c1cc(Cc2cnc[nH]2)c(Cl)cc1OC1CCCC1 + chlorine, ClCl ⇌ O=C(O)c1c(OC2CCCC2)cc(Cl)c(Cc2cnc[nH]2)c1Cl + hydrogen chloride, Cl", "type": "chlorination of the aromatic ring", "heat_of_reaction_ev": -1.031, "gibbs_energy_of_reaction_ev": -1.023}
{"reaction": "COc1ccc2cccc(C(C)(C)C)c2c1 + nitric acid, O[N+](=O)[O-] ⇌ COc1cc([N+](=O)[O-])c2cccc(C(C)(C)C)c2c1 + water, O", "type": "nitration of the aromatic ring with nitric acid", "heat_of_reaction_ev": -1.128, "gibbs_energy_of_reaction_ev": -1.065}
{"reaction": "COc1ccc2cccc(C(C)(C)C)c2c1 + chlorine, ClCl ⇌ COc1cc(Cl)c2cccc(C(C)(C)C)c2c1 + hydrogen chloride, Cl", "type": "chlorination of the aromatic ring", "heat_of_reaction_ev": -1.246, "gibbs_energy_of_reaction_ev": -1.218}
{"reaction": "COc1ccc2cccc(C(C)(C)C)c2c1 + chlorine, ClCl ⇌ CC(C)(C)c1cccc2ccc(OCCl)cc12 + hydrogen chloride, Cl", "type": "chlorination of a saturated carbon", "heat_of_reaction_ev": -1.327, "gibbs_energy_of_reaction_ev": -1.288}
{"reaction": "COc1ccc2cccc(C(C)(C)C)c2c1 + chlorine, ClCl ⇌ COc1ccc2cccc(C(C)(C)C)c2c1Cl + hydrogen chloride, Cl", "type": "chlorination of the aromatic ring", "heat_of_reaction_ev": -0.532, "gibbs_energy_of_reaction_ev": -0.504}
{"reaction": "COc1ccc2cccc(C(C)(C)C)c2c1 + chlorine, ClCl ⇌ COc1ccc2cccc(C(C)(C)CCl)c2c1 + hydrogen chloride, Cl", "type": "chlorination of a saturated carbon", "heat_of_reaction_ev": -1.243, "gibbs_energy_of_reaction_ev": -1.210}
{"reaction": "COc1ccc2cccc(C(C)(C)C)c2c1 + nitric acid, O[N+](=O)[O-] ⇌ COc1ccc2ccc([N+](=O)[O-])c(C(C)(C)C)c2c1 + water, O", "type": "nitration of the aromatic ring with nitric acid", "heat_of_reaction_ev": -0.903, "gibbs_energy_of_reaction_ev": -0.830}
{"reaction": "COc1ccc2cccc(C(C)(C)C)c2c1 + methane, C ⇌ isobutane, CC(C)C + COc1ccc2cccc(C)c2c1", "type": "exchange of groups with methane", "heat_of_reaction_ev": -0.104, "gibbs_energy_of_reaction_ev": -0.209}
{"reaction": "COCC1CCC1C1CCC1 + hydrogen, [H][H] ⇌ CCC(COC)CC1CCC1", "type": "opening of the four-membered ring with hydrogen", "heat_of_reaction_ev": -1.376, "gibbs_energy_of_reaction_ev": -1.043}
{"reaction": "COCC1CCC1C1CCC1 + chlorine, ClCl ⇌ COCC1(Cl)CCC1C1CCC1 + hydrogen chloride, Cl", "type": "chlorination of a saturated carbon", "heat_of_reaction_ev": -1.436, "gibbs_energy_of_reaction_ev": -1.396}
{"reaction": "COCC1CCC1C1CCC1 + chlorine, ClCl ⇌ COCC1CCC1C1CCC1Cl + hydrogen chloride, Cl", "type": "chlorination of a saturated carbon", "heat_of_reaction_ev": -1.408, "gibbs_energy_of_reaction_ev": -1.372}
{"reaction": "COCC1CCC1C1CCC1 + hydrogen, [H][H] ⇌ CCC(C)C1CCC1COC", "type": "opening of the four-membered ring with hydrogen", "heat_of_reaction_ev": -1.530, "gibbs_energy_of_reaction_ev": -1.184}
{"reaction": "COCC1CCC1C1CCC1 + methane, C ⇌ CC1CCC1C1CCC1 + dimethyl ether, COC", "type": "exchange of groups with methane", "heat_of_reaction_ev": 0.249, "gibbs_energy_of_reaction_ev": 0.179}
{"reaction": "CSCC(=O)OCO + chlorine, ClCl ⇌ CSCC(=O)OC(O)Cl + hydrogen chloride, Cl", "type": "chlorination of a saturated carbon", "heat_of_reaction_ev": -1.282, "gibbs_energy_of_reaction_ev": -1.247}
{"reaction": "CSCC(=O)OCO + methane, C ⇌ CCSC + O=COCO", "type": "exchange of groups with methane", "heat_of_reaction_ev": 0.384, "gibbs_energy_of_reaction_ev": 0.292}
{"reaction": "CSCC(=O)OCO + methane, C ⇌ CC(=O)OCO + dimethyl sulfide, CSC", "type": "exchange of groups with methane", "heat_of_reaction_ev": 0.065, "gibbs_energy_of_reaction_ev": -0.036}
{"reaction": "CSCC(=O)OCO + chlorine, ClCl ⇌ O=C(CSCCl)OCO + hydrogen chloride, Cl", "type": "chlorination of a saturated carbon", "heat_of_reaction_ev": -1.165, "gibbs_energy_of_reaction_ev": -1.121}
{"reaction": "CSCC(=O)OCO + hydrogen peroxide, OO ⇌ CS(=O)CC(=O)OCO + water, O", "type": "oxidation of the sulfur atom with hydrogen peroxide", "heat_of_reaction_ev": -2.190, "gibbs_energy_of_reaction_ev": -2.122}
{"reaction": "CSCC(=O)OCO + water, O ⇌ CSCC(=O)O + OCO", "type": "hydrolysis of the C(=O)-O bond", "heat_of_reaction_ev": 0.161, "gibbs_energy_of_reaction_ev": 0.101}
{"reaction": "CSCC(=O)OCO ⇌ CSCC(=O)OC=O + hydrogen, [H][H]", "type": "loss of hydrogen from the alcohol", "heat_of_reaction_ev": 0.658, "gibbs_energy_of_reaction_ev": 0.250}
{"reaction": "C=CN1CCCC1=O + water, O ⇌ CC(O)N1CCCC1=O", "type": "addition of water to the C=C bond", "heat_of_reaction_ev": -0.544, "gibbs_energy_of_reaction_ev": -0.055}
{"reaction": "C=CN1CCCC1=O + hydrogen bromide, Br ⇌ O=C1CCCN1CCBr", "type": "addition of hydrogen bromide to the C=C bond", "heat_of_reaction_ev": -0.552, "gibbs_energy_of_reaction_ev": -0.100}
{"reaction": "C=CN1CCCC1=O + bromine, BrBr ⇌ O=C1CCCN1C(Br)CBr", "type": "addition of bromine to the C=C bond", "heat_of_reaction_ev": -1.149, "gibbs_energy_of_reaction_ev": -0.666}
{"reaction": "C=CN1CCCC1=O + hydrogen chloride, Cl ⇌ O=C1CCCN1CCCl", "type": "addition of hydrogen chloride to the C=C bond", "heat_of_reaction_ev": -0.455, "gibbs_energy_of_reaction_ev": -0.009}
{"reaction": "C=CN1CCCC1=O + 1,3-butadiene, C=CC=C ⇌ O=C1CCCN1C1CC=CCC1", "type": "Diels-Alder reaction with 1,3-butadiene", "heat_of_reaction_ev": -1.547, "gibbs_energy_of_reaction_ev": -0.919}
{"reaction": "C=CN1CCCC1=O + water, O ⇌ O=C1CCCN1CCO", "type": "addition of water to the C=C bond", "heat_of_reaction_ev": -0.249, "gibbs_energy_of_reaction_ev": 0.246}
{"reaction": "C=CN1CCCC1=O + chlorine, ClCl ⇌ C=CN1CC(Cl)CC1=O + hydrogen chloride, Cl", "type": "chlorination of a saturated carbon", "heat_of_reaction_ev": -1.253, "gibbs_energy_of_reaction_ev": -1.230}
{"reaction": "C=CN1CCCC1=O + hydrogen, [H][H] ⇌ CCN1CCCC1=O", "type": "hydrogenation of the C=C bond", "heat_of_reaction_ev": -1.121, "gibbs_energy_of_reaction_ev": -0.770}
{"reaction": "C#CC(C)CC(C)C + methane, C ⇌ isopropylacetylene, C#CC(C)C + isobutane, CC(C)C", "type": "exchange of groups with methane", "heat_of_reaction_ev": 0.116, "gibbs_energy_of_reaction_ev": 0.053}
{"reaction": "C#CC(C)CC(C)C + chlorine, ClCl ⇌ C#CC(CCl)CC(C)C + hydrogen chloride, Cl", "type": "chlorination of a saturated carbon", "heat_of_reaction_ev": -1.219, "gibbs_energy_of_reaction_ev": -1.199}
{"reaction": "C#CC(C)CC(C)C + chlorine, ClCl ⇌ C#CC(C)(Cl)CC(C)C + hydrogen chloride, Cl", "type": "chlorination of a saturated carbon", "heat_of_reaction_ev": -1.190, "gibbs_energy_of_reaction_ev": -1.142}
{"reaction": "C#CC(C)CC(C)C + hydrogen, [H][H] ⇌ C=CC(C)CC(C)C", "type": "hydrogenation of the C#C bond to C=C", "heat_of_reaction_ev": -1.731, "gibbs_energy_of_reaction_ev": -1.348}
{"reaction": "C#CC(C)CC(C)C + methane, C ⇌ C#CC(C)CC + propane, CCC", "type": "exchange of groups with methane", "heat_of_reaction_ev": 0.183, "gibbs_energy_of_reaction_ev": 0.100}
{"reaction": "C#CCOc1cccc(C(=O)OC)c1 + chlorine, ClCl ⇌ C#CCOc1cccc(C(=O)OC)c1Cl + hydrogen chloride, Cl", "type": "chlorination of the aromatic ring", "heat_of_reaction_ev": -0.931, "gibbs_energy_of_reaction_ev": -0.899}
{"reaction": "C#CCOc1cccc(C(=O)OC)c1 + chlorine, ClCl ⇌ C#CCOc1cccc(C(=O)OCCl)c1 + hydrogen chloride, Cl", "type": "chlorination of a saturated carbon", "heat_of_reaction_ev": -1.165, "gibbs_energy_of_reaction_ev": -1.139}
{"reaction": "C#CCOc1cccc(C(=O)OC)c1 + methane, C ⇌ propyne, C#CC + COC(=O)c1cccc(OC)c1", "type": "exchange of groups with methane", "heat_of_reaction_ev": 0.017, "gibbs_energy_of_reaction_ev": -0.043}
{"reaction": "C#CCOc1cccc(C(=O)OC)c1 + nitric acid, O[N+](=O)[O-] ⇌ C#CCOc1cc(C(=O)OC)ccc1[N+](=O)[O-] + water, O", "type": "nitration of the aromatic ring with nitric acid", "heat_of_reaction_ev": -1.036, "gibbs_energy_of_reaction_ev": -0.981}
{"reaction": "C#CCOc1cccc(C(=O)OC)c1 + water, O ⇌ C#CCOc1cccc(C(=O)O)c1 + methanol, CO", "type": "hydrolysis of the C(=O)-O bond", "heat_of_reaction_ev": 0.213, "gibbs_energy_of_reaction_ev": 0.158}
{"reaction": "C#CCOc1cccc(C(=O)OC)c1 + hydrogen, [H][H] ⇌ C=CCOc1cccc(C(=O)OC)c1", "type": "hydrogenation of the C#C bond to C=C", "heat_of_reaction_ev": -1.865, "gibbs_energy_of_reaction_ev": -1.484}
{"reaction": "C#CCOc1cccc(C(=O)OC)c1 + nitric acid, O[N+](=O)[O-] ⇌ C#CCOc1ccc([N+](=O)[O-])c(C(=O)OC)c1 + water, O", "type": "nitration of the aromatic ring with nitric acid", "heat_of_reaction_ev": -1.056, "gibbs_energy_of_reaction_ev": -0.985}
{"reaction": "C#CCOc1cccc(C(=O)OC)c1 + chlorine, ClCl ⇌ C#CC(Cl)Oc1cccc(C(=O)OC)c1 + hydrogen chloride, Cl", "type": "chlorination of a saturated carbon", "heat_of_reaction_ev": -1.169, "gibbs_energy_of_reaction_ev": -1.137}
{"reaction": "OCN1CCC(S)CC1 + chlorine, ClCl ⇌ OCN1CCC(S)C(Cl)C1 + hydrogen chloride, Cl", "type": "chlorination of a saturated carbon", "heat_of_reaction_ev": -1.286, "gibbs_energy_of_reaction_ev": -1.253}
{"reaction": "OCN1CCC(S)CC1 ⇌ O=CN1CCC(S)CC1 + hydrogen, [H][H]", "type": "loss of hydrogen from the alcohol", "heat_of_reaction_ev": 0.069, "gibbs_energy_of_reaction_ev": -0.306}
{"reaction": "OCN1CCC(S)CC1 + chlorine, ClCl ⇌ OCN1CCC(S)CC1Cl + hydrogen chloride, Cl", "type": "chlorination of a saturated carbon", "heat_of_reaction_ev": -1.601, "gibbs_energy_of_reaction_ev": -1.567}